**Reaction enthalpies from bond strengths (computed, gas phase, 298.15 K, bond dissociation enthalpies in kcal/mol, ±0.5 kcal/mol)**

CC1CNc2[nH]ncc21 + CCl -> CC + ClC1CNc2[nH]ncc21: ΔH -1.9 kcal/mol
  broken: C-C in CC1CNc2[nH]ncc21 77.7, C-Cl in CCl 83.6
  formed: C-C in CC 90.0, C-Cl in ClC1CNc2[nH]ncc21 73.2